Bond dissociation enthalpies of C=CCCC(=O)NC (computed, isolated molecules, 298.15 K, machine-learned potential, ±0.02 eV):

bond: radicals formed; bond dissociation enthalpy (eV)
- C-H: [CH]=CCCC(=O)NC + hydrogen atom, [H]; 4.812
- C-H: C=[C]CCC(=O)NC + hydrogen atom, [H]; 4.669
- N-H: C=CCCC(=O)[N]C + hydrogen atom, [H]; 4.660
- C-C: vinyl radical, [CH]=C + [CH2]CC(=O)NC; 4.358
- C-N: C=CCC[C]=O + C[NH]; 4.182
- C-N: C=CCCC([NH])=O + methyl radical, [CH3]; 4.111
- C-H: C=CC[CH]C(=O)NC + hydrogen atom, [H]; 4.100
- C-H: [CH2]NC(=O)CCC=C + hydrogen atom, [H]; 4.061
- C-C: [CH2]CC=C + CN[C]=O; 3.821
- C-H: C=C[CH]CC(=O)NC + hydrogen atom, [H]; 3.680
- C-C: allyl radical, [CH2]C=C + [CH2]C(=O)NC; 3.113